**Computed reaction thermochemistry (gas phase, 298.15 K, ±3 kJ/mol)**

reaction	reaction enthalpy (kJ/mol)
CC(C)CC(O)CC#N → CC(C)CC(=O)CC#N + [H][H]	69
CC(=O)CC#N + CC(C)C → CC(C)CC(=O)CC#N + C	-12
CC(C)CC(O)(O)CC#N → CC(C)CC(=O)CC#N + O	23
COC(O)(CC#N)CC(C)C → CC(C)CC(=O)CC#N + CO	36
CN=C(CC#N)CC(C)C + O → CC(C)CC(=O)CC#N + CN	6
CC(C)CC(=O)C(Cl)C#N + Cl → CC(C)CC(=O)CC#N + ClCl	89
CC(C)CC(=O)CC(N)=O → CC(C)CC(=O)CC#N + O	84
CC(C)CC(O)(C#N)CC#N → CC(C)CC(=O)CC#N + C#N	36
O=C(CCl)CC=CCCl + Cl → CC(=O)CC=CCCl + ClCl	103
CC(O)(O)CC=CCCl → CC(=O)CC=CCCl + O	31
CC(=O)CC(Br)C(Br)CCl → CC(=O)CC=CCCl + BrBr	121
CC(O)CC=CCCl → CC(=O)CC=CCCl + [H][H]	65
CC(=O)CC(O)CCCl → CC(=O)CC=CCCl + O	59
CC(=O)CCC(Cl)CCl → CC(=O)CC=CCCl + Cl	70
COC(C)(O)CC=CCCl → CC(=O)CC=CCCl + CO	45
CC(=O)CC1CC=CCC1CCl → CC(=O)CC=CCCl + C=CC=C	169